## Enthalpies of isomers of C7H11N3O (calculated, isolated molecules, 298.15 K, machine-learned potential, ±0.5 kcal/mol)

isomer                   relative enthalpy (kcal/mol)
CN(C)c1ccnc(CO)n1        0.0
C=C[C@@H](N)C(=O)NCCC#N  3.7
OCn1nc2c(n1)CCCC2        10.2
CN(C)c1cnc(CO)cn1        11.0
NNc1nc2c(o1)CCCC2        15.4
NNc1ncccc1CCO            16.1
C=Cn1nc(C)c(CN)c1O       17.1
CN(C)/C(=N/O)c1ccc[nH]1  40.0